Computed enthalpies of isomers (isolated molecules, 298.15 K)

C12H19F4N5OS2 (±0.3 kcal/mol)

isomer,relative enthalpy (kcal/mol)
N#C[C@@H]1C[C@H](N[C@@]2(SC(F)(F)F)C[C@@H](F)SN2)C[C@@H](CCO)NN1,0.0
N#C[C@@H]1C[C@@H](N[C@@]2(SC(F)(F)F)C[C@@H](F)SN2)C[C@H](CCO)NN1,0.5
N#C[C@@H]1C[C@@H](N[C@@]2(SC(F)(F)F)C[C@@H](F)SN2)C[C@@H](CCO)NN1,2.2
N#C[C@@H]1C[C@@H](N[C@]2(SC(F)(F)F)C[C@H](F)SN2)C[C@H](CCO)NN1,5.0

C5H5F6N (±0.2 kcal/mol)

isomer,relative enthalpy (kcal/mol)
FC(F)(F)C/C=N/CC(F)(F)F,0.0
FC(F)(F)C/C=N\CC(F)(F)F,3.9

C12H15O2P (±0.7 kcal/mol)

isomer,relative enthalpy (kcal/mol)
CP(C)C(=O)CCC(=O)c1ccccc1,0.0
CP(C)/C(O)=C/C(=O)Cc1ccccc1,1.3
CP(C)C(=O)CC(=O)Cc1ccccc1,2.0
CP(C)COC(=O)/C=C/c1ccccc1,3.5
CP(C)[C@@H](C=O)/C=C\Oc1ccccc1,25.0
CP(C)/C=C\[C@@H](C=O)Oc1ccccc1,29.4

C5H7N3OS (±0.2 kcal/mol)

isomer,relative enthalpy (kcal/mol)
C[C@@H]1Oc2nnsc2[C@H]1N,0.0
C[C@@H]1Oc2nnsc2[C@@H]1N,0.5